# Calculated enthalpies of homolysis (isolated molecules, 298.15 K, ±0.02 eV)

## CC(C)CCCC(=O)O

| bond | radicals formed | enthalpy of homolysis (eV) |
| --- | --- | --- |
| C-C | [CH2]CC(C)C + [CH2]C(=O)O | 3.728 |
| C-C | C[CH]C (isopropyl radical) + [CH2]CCC(=O)O | 3.790 |
| C-C | [CH3] (methyl radical) + C[CH]CCCC(=O)O | 3.831 |
| C-C | [CH2]C(C)C + [CH2]CC(=O)O | 3.864 |
| C-C | [CH2]CCC(C)C + O=[C]O | 4.045 |
| C-H | CC(C)CC[CH]C(=O)O + [H] (hydrogen atom) | 4.052 |
| C-H | C[C](C)CCCC(=O)O + [H] (hydrogen atom) | 4.196 |
| C-H | CC(C)C[CH]CC(=O)O + [H] (hydrogen atom) | 4.288 |
| C-H | CC(C)[CH]CCC(=O)O + [H] (hydrogen atom) | 4.301 |
| C-H | [CH2]C(C)CCCC(=O)O + [H] (hydrogen atom) | 4.413 |
| C-O | CC(C)CCC[C]=O + [OH] (hydroxyl radical) | 4.745 |
| O-H | CC(C)CCCC([O])=O + [H] (hydrogen atom) | 4.746 |

## CC(C)CCCC(C)C

| bond | radicals formed | enthalpy of homolysis (eV) |
| --- | --- | --- |
| C-C | C[CH]C (isopropyl radical) + [CH2]CCC(C)C | 3.779 |
| C-C | [CH3] (methyl radical) + C[CH]CCCC(C)C | 3.814 |
| C-C | [CH2]C(C)C + [CH2]CC(C)C | 3.837 |
| C-H | C[C](C)CCCC(C)C + [H] (hydrogen atom) | 4.194 |
| C-H | CC(C)C[CH]CC(C)C + [H] (hydrogen atom) | 4.252 |
| C-H | CC(C)[CH]CCC(C)C + [H] (hydrogen atom) | 4.314 |
| C-H | [CH2]C(C)CCCC(C)C + [H] (hydrogen atom) | 4.409 |